# Reaction enthalpies from bond strengths, computed (isolated molecules, 298.15 K, bond dissociation enthalpies in kcal/mol, machine-learned potential, ±0.5 kcal/mol)

O=CC(=O)C1CCC1 + C → CC(=O)C1CCC1 + C=O
Broken: C-C in O=CC(=O)C1CCC1 72.4, C-H in C 104.7
Formed: C-C in CC(=O)C1CCC1 84.3, C-H in C=O 88.1
ΔH = 177.1 - 172.4 = 4.7 kcal/mol